# Calculated deprotonation enthalpies of N#Cc1ccc(COCOCS)cc1 (isolated molecules, 298.15 K, ±0.6 kcal/mol)

ion formed: atom; deprotonation enthalpy (kcal/mol)
N#Cc1ccc(COCOC[S-])cc1: S; 337.6